Proton affinities, computed (isolated molecules, 298.15 K, from a machine-learned potential, ±0.6 kcal/mol)

CC(=O)NCOC(=O)c1cccc(NC(C)=O)c1:

ion formed,atom,proton affinity (kcal/mol)
CC(=O)NCOC(=O)c1cccc(NC(C)=[OH+])c1,O,221.1
CC(=O)Nc1cccc(C(=O)OCNC(C)=[OH+])c1,O,219.2

CC(=O)NCOC(=O)c1cccc(OC(C)=O)c1:

ion formed,atom,proton affinity (kcal/mol)
CC(=O)Oc1cccc(C(=O)OCNC(C)=[OH+])c1,O,220.0
CC(=O)NCOC(=[OH+])c1cccc(OC(C)=O)c1,O,206.1
CC(=O)NCOC(=O)c1cccc(OC(C)=[OH+])c1,O,199.0

CC(=O)NCOC(=O)c1cccc([N+](=O)[O-])c1:

ion formed,atom,proton affinity (kcal/mol)
CC(=[OH+])NCOC(=O)c1cccc([N+](=O)[O-])c1,O,214.1

CC(=O)Nc1cccc(C(=O)OCBr)c1:

ion formed,atom,proton affinity (kcal/mol)
CC(=[OH+])Nc1cccc(C(=O)OCBr)c1,O,210.1
CC(=O)Nc1cccc(C(=[OH+])OCBr)c1,O,203.6

CC(=O)Nc1cccc(C(=O)OCC#N)c1:

ion formed,atom,proton affinity (kcal/mol)
CC(=[OH+])Nc1cccc(C(=O)OCC#N)c1,O,208.2
CC(=O)Nc1cccc(C(=[OH+])OCC#N)c1,O,198.4
CC(=O)Nc1cccc(C(=O)OCC#[NH+])c1,N,187.8

CC(=O)Nc1cccc(C(=O)OCC(=O)O)c1:

ion formed,atom,proton affinity (kcal/mol)
CC(=[OH+])Nc1cccc(C(=O)OCC(=O)O)c1,O,211.0
CC(=O)Nc1cccc(C(=[OH+])OCC(=O)O)c1,O,206.5
CC(=O)Nc1cccc(C(=O)[OH+]CC(=O)O)c1,O,191.1

CC(=O)Nc1cccc(C(=O)OCC(N)=O)c1:

ion formed,atom,proton affinity (kcal/mol)
CC(=O)Nc1cccc(C(=O)OCC(N)=[OH+])c1,O,215.5
CC(=[OH+])Nc1cccc(C(=O)OCC(N)=O)c1,O,213.7
CC(=O)Nc1cccc(C(=[OH+])OCC(N)=O)c1,O,208.2

CC(=O)Nc1cccc(C(=O)OCCN)c1:

ion formed,atom,proton affinity (kcal/mol)
CC(=O)Nc1cccc(C(=O)OCC[NH3+])c1,N,229.4
CC(=[OH+])Nc1cccc(C(=O)OCCN)c1,O,210.9

CC(=O)Nc1cccc(C(=O)OCCO)c1:

ion formed,atom,proton affinity (kcal/mol)
CC(=[OH+])Nc1cccc(C(=O)OCCO)c1,O,210.7
CC(=O)Nc1cccc(C(=[OH+])OCCO)c1,O,210.2
CC(=O)Nc1cccc(C(=O)[OH+]CCO)c1,O,194.3

CC(=O)Nc1cccc(C(=O)OCF)c1:

ion formed,atom,proton affinity (kcal/mol)
CC(=[OH+])Nc1cccc(C(=O)OCF)c1,O,209.4
CC(=O)Nc1cccc(C(=[OH+])OCF)c1,O,201.6

CC(=O)Nc1cccc(C(=O)OCOC(C)=O)c1:

ion formed,atom,proton affinity (kcal/mol)
CC(=O)Nc1cccc(C(=O)OCOC(C)=[OH+])c1,O,214.2
CC(=O)Nc1cccc(C(=[OH+])OCOC(C)=O)c1,O,213.4
CC(=O)OCOC(=O)c1cccc(NC(C)=[OH+])c1,O,212.6
CC(=O)Nc1cccc(C(=O)[OH+]COC(C)=O)c1,O,192.8